Conformers (calculated, gas phase, atoms numbered as in the SMILES, hydrogens last, from a machine-learned potential, ±0.1 kcal/mol)

**N#Cc1cccc(CSc2cccnc2)c1**

conformer	shape	energy above the lowest (kcal/mol)
1	C6-C7-C8-S9 -80°; C7-C8-S9-C10 -59°; C8-S9-C10-C11 96°	0.00
2	C6-C7-C8-S9 103°; C7-C8-S9-C10 -57°; C8-S9-C10-C11 98°	0.15
3	C6-C7-C8-S9 105°; C7-C8-S9-C10 -56°; C8-S9-C10-C11 96°	0.16
4	C6-C7-C8-S9 79°; C7-C8-S9-C10 58°; C8-S9-C10-C11 84°	0.17
5	C6-C7-C8-S9 99°; C7-C8-S9-C10 -61°; C8-S9-C10-C11 -85°	0.45

**CCCC(=O)O[C@@H](C)CC=O**

conformer	shape	energy above the lowest (kcal/mol)
1	C1-C2-C3-C4 69°; C2-C3-C4-O5 24°; C3-C4-O6-C7 -179°; C4-O6-C7-C8 150°; O6-C7-C9-C10 65°	0.00
2	C1-C2-C3-C4 -60°; C2-C3-C4-O5 114°; C3-C4-O6-C7 175°; C4-O6-C7-C8 86°; O6-C7-C9-C10 67°	0.11
3	C1-C2-C3-C4 -179°; C2-C3-C4-O5 -2°; C3-C4-O6-C7 -178°; C4-O6-C7-C8 160°; O6-C7-C9-C10 170°	0.19
4	C1-C2-C3-C4 -68°; C2-C3-C4-O5 -19°; C3-C4-O6-C7 175°; C4-O6-C7-C8 86°; O6-C7-C9-C10 68°	0.20
5	C1-C2-C3-C4 -179°; C2-C3-C4-O5 0°; C3-C4-O6-C7 177°; C4-O6-C7-C8 85°; O6-C7-C9-C10 68°	0.41

**N#C[C@@H](Cl)CCO**

conformer	shape	energy above the lowest (kcal/mol)
1	C2-C3-C5-C6 61°; C3-C5-C6-O7 59°; C5-C6-O7-H13 -175°	0.00
2	C2-C3-C5-C6 173°; C3-C5-C6-O7 -58°; C5-C6-O7-H13 175°	0.01
3	C2-C3-C5-C6 -53°; C3-C5-C6-O7 81°; C5-C6-O7-H13 -74°	1.63
4	C2-C3-C5-C6 61°; C3-C5-C6-O7 176°; C5-C6-O7-H13 175°	2.28
5	C2-C3-C5-C6 175°; C3-C5-C6-O7 -173°; C5-C6-O7-H13 -174°	2.30

**COC(=O)C1=NOCC1**

conformer	shape	energy above the lowest (kcal/mol)
1	C1-O2-C3-O4 -1°; O2-C3-C5-N6 -5°	0.00
2	C1-O2-C3-O4 -1°; O2-C3-C5-N6 -174°	1.49
3	C1-O2-C3-O4 175°; O2-C3-C5-N6 -17°	6.49